# Computed bonds broken and formed (isolated molecules, 298.15 K, bond dissociation enthalpies in kcal/mol, ±0.5 kcal/mol)

COCC(Cl)CCBr + S -> SC(Cl)CCBr + COC; broken C-C in COCC(Cl)CCBr 85.7, S-H in S 90.9; formed C-S in SC(Cl)CCBr 71.3, C-H in COC 96.1; ΔH 176.6 - 167.4 = 9.2 kcal/mol